Conformers (computed, gas phase, atoms numbered as in the SMILES, hydrogens last, from a machine-learned potential, ±0.4 kJ/mol):

**CC(C)(C)CBB(O)O**

conformer: shape | relative energy (kJ/mol)
- 1: C1-C2-C5-B6 -60°; C2-C5-B6-B7 -179°; C5-B6-B7-O8 -76°; B6-B7-O8-H22 -179°; B6-B7-O9-H23 2° | 0.00
- 2: C1-C2-C5-B6 60°; C2-C5-B6-B7 -168°; C5-B6-B7-O8 -17°; B6-B7-O8-H22 2°; B6-B7-O9-H23 3° | 10.69

**CCc1ccncc1S(=O)(=O)[C@@H]1CCc2nonc21**

- 1: C1-C2-C3-C4 87°; C7-C8-S9-O10 -157°; C8-S9-C12-C13 172° | 0.00
- 2: C1-C2-C3-C4 -85°; C7-C8-S9-O10 10°; C8-S9-C12-C13 169° | 2.51
- 3: C1-C2-C3-C4 -86°; C7-C8-S9-O10 21°; C8-S9-C12-C13 60° | 4.51
- 4: C1-C2-C3-C4 72°; C7-C8-S9-O10 132°; C8-S9-C12-C13 167° | 4.51
- 5: C1-C2-C3-C4 5°; C7-C8-S9-O10 11°; C8-S9-C12-C13 171° | 6.87